## Bond lengths and angles of CC(C)(C)ON(C(F)F)[C@@H]1CSCC[C@@H]1NO, computed (gas phase, atoms numbered as in the SMILES, hydrogens last)

bond: length (Å)
- C1-C2: 1.519
- C2-C3: 1.522
- C2-C4: 1.518
- C2-O5: 1.454
- O5-N6: 1.436
- N6-C7: 1.436
- C7-F8: 1.361
- C7-F9: 1.351
- N6-C10: 1.490
- C10-C11: 1.530
- C11-S12: 1.806
- S12-C13: 1.805
- C13-C14: 1.519
- C14-C15: 1.525
- C15-N16: 1.463
- N16-O17: 1.440
- C15-C10: 1.529

angle: value (degrees)
- C1-C2-C3: 110.5
- C1-C2-C4: 110.9
- C1-C2-O5: 101.5
- C3-C2-C4: 109.8
- C3-C2-O5: 111.2
- C4-C2-O5: 112.7
- C2-O5-N6: 114.6
- O5-N6-C7: 104.8
- O5-N6-C10: 104.9
- C7-N6-C10: 113.5
- N6-C7-F8: 113.5
- N6-C7-F9: 109.3
- F8-C7-F9: 106.5
- N6-C10-C11: 112.0